## Calculated reaction thermochemistry (gas phase, 298.15 K, ±0.8 kcal/mol)

{"reaction": "CC(=O)NC1CC(OC(C)=O)CCC1S + ClCl = CC(=O)NC1C(S)CCC(OC(C)=O)C1Cl + Cl", "heat_of_reaction_kcal_per_mol": -29.8, "delta_g_kcal_per_mol": -28.8}
{"reaction": "CC(=O)NC1CC(OC(C)=O)CCC1S + C = CC + CC(=O)OC1CCC(S)C(NC=O)C1", "heat_of_reaction_kcal_per_mol": 9.2, "delta_g_kcal_per_mol": 8.9}
{"reaction": "CC(=O)NC1CC(OC(C)=O)CCC1S + ClCl = CC(=O)NC1CC(OC(C)=O)CC(Cl)C1S + Cl", "heat_of_reaction_kcal_per_mol": -29.1, "delta_g_kcal_per_mol": -28.5}
{"reaction": "CC(=O)NC1CC(OC(C)=O)CCC1S + O = CC(=O)NC1CC(O)CCC1S + CC(=O)O", "heat_of_reaction_kcal_per_mol": 3.7, "delta_g_kcal_per_mol": 2.4}
{"reaction": "CC(=O)NC1CC(OC(C)=O)CCC1S + O = CC(=O)O + CC(=O)OC1CCC(S)C(N)C1", "heat_of_reaction_kcal_per_mol": 4.6, "delta_g_kcal_per_mol": 3.4}
{"reaction": "CC(=O)NC1CC(OC(C)=O)CCC1S + C = CC + CC(=O)NC1CC(OC=O)CCC1S", "heat_of_reaction_kcal_per_mol": 10.5, "delta_g_kcal_per_mol": 10.4}